Geometry, computed (isolated molecules, Å, at the energy minimum)

48
C18H25NO3S
C -4.448 -1.210 -2.505
H -4.026 1.481 -2.462
C -0.527 -1.798 1.065
H -2.153 -3.114 1.477
H -0.092 -2.388 0.253
H -4.432 -2.247 -2.177
H -3.475 0.379 1.146
H -3.711 1.423 -0.235
H -2.332 -1.045 -2.723
H -4.747 0.002 -0.026
H 7.110 1.116 0.401
S -1.067 0.279 -0.706
C 5.920 1.388 2.797
C -2.762 -0.465 -0.720
C 3.231 1.111 0.176
H 5.979 0.886 -1.812
N 1.243 -0.224 0.594
H 5.228 1.495 3.652
O 0.473 0.460 2.958
C 6.032 1.111 0.317
H -4.639 -1.206 -3.578
C -0.533 0.466 2.068
C 5.266 1.243 1.478
C 1.731 1.076 0.107
C 3.879 1.243 1.405
H 1.217 0.028 2.495
H -0.025 -2.089 1.990
C -0.199 -0.330 0.788
H -2.477 -1.450 1.913
C -3.190 0.906 -2.860
C 5.398 0.983 -0.906
H -3.746 -2.248 -0.097
H 1.555 -0.960 -0.029
C -3.131 -0.484 -2.229
O 7.118 1.392 2.965
H 3.511 0.890 -1.934
H -3.336 0.813 -3.936
H -2.278 1.478 -2.695
C -2.716 -1.899 -0.190
H -2.226 -2.536 -0.933
H 1.399 1.282 -0.913
H -5.288 -0.709 -2.024
C 4.003 0.984 -0.973
C -3.733 0.387 0.092
O -1.588 0.980 2.306
H 1.307 1.849 0.751
H 3.297 1.358 2.314
C -2.018 -2.083 1.151

Structure: CC(C)[C@@]1(C)CCC[C@](NCc2cccc(C=O)c2)(C(=O)O)S1

52
C18H30N2O2
C -1.683 2.595 -1.194
C 0.519 -0.083 -0.042
H -0.333 -3.214 3.220
C -1.413 1.193 -0.683
H -3.679 3.737 -3.561
N -2.965 3.785 -2.852
H 2.270 -4.256 0.696
H 2.014 -2.258 -1.057
H -1.478 0.494 -1.528
C 0.692 -2.877 1.331
H -0.993 4.523 -5.290
H -2.146 -0.282 0.678
H 1.360 2.604 -2.516
C -3.100 2.754 -1.799
H 0.367 -2.749 0.295
C 2.572 -1.409 -0.654
H -1.208 -3.780 1.806
C -0.573 -2.978 2.183
H 3.511 -1.368 -1.207
C -0.835 3.000 -2.359
H 1.453 0.494 1.771
H 3.467 -0.782 1.185
C 1.436 -4.210 1.394
H -1.162 -2.062 2.174
C 1.787 -0.119 -0.878
C 2.854 -1.617 0.831
C -0.853 4.017 -4.355
H 1.531 0.013 -1.931
H 2.398 0.739 -0.582
H 0.754 -5.023 1.144
H -3.833 3.059 -1.056
C 0.418 2.984 -2.864
H 1.122 -1.607 3.822
C 1.579 -1.652 1.690
H -1.561 3.292 -0.365
N -2.376 1.688 1.508
H -3.413 1.794 -2.231
O 0.432 3.596 -4.084
H 2.641 -0.835 3.381
H 3.445 -2.519 0.990
H 1.820 -4.405 2.396
H -1.431 1.766 1.861
C 1.987 -1.681 3.163
C -2.395 0.748 0.394
H -2.955 1.354 2.266
C 0.828 -0.336 1.427
C -1.648 3.667 -3.316
H -0.179 -0.840 -0.413
H 2.531 -2.592 3.414
H -0.095 -0.290 2.009
O -0.084 1.204 -0.182
H -3.399 0.725 -0.033

Structure: CC(C)[C@@]1(C)CCC[C@H](O[C@@H](CN)[C@@H]2CNc3cocc32)C1

52
C18H30N2O2
O 0.534 -0.515 0.683
C 0.347 -2.188 4.485
H -0.806 -1.375 -4.033
H -1.541 0.126 4.202
C -1.190 2.236 -4.128
N -1.763 0.619 3.343
C 0.951 -3.243 2.626
C -1.286 -0.156 2.198
H 0.630 0.998 4.419
H -0.046 -0.180 -5.089
N 0.176 -0.951 5.131
C 1.053 -0.004 4.393
C 0.032 -0.685 -4.125
C 1.366 1.133 -3.077
H 0.355 -0.962 6.123
H -2.769 0.703 3.303
H 1.375 1.705 -4.006
H -1.138 1.736 -5.096
C 1.163 -0.559 2.947
H -1.164 1.813 -2.053
H 2.537 2.589 -2.000
C -2.497 0.453 -2.987
H 1.785 1.866 0.280
H 1.273 -3.620 1.674
H 2.201 0.427 -3.141
H 2.505 0.539 -0.625
H -0.740 -1.090 -1.497
C 0.156 -0.488 -1.654
H -0.307 -4.118 5.436
H -2.117 2.809 -4.107
H -1.818 0.186 1.309
C 0.904 -2.014 3.187
O 0.472 -4.170 3.503
C -1.181 1.231 -2.977
C 0.095 -3.507 4.651
H 2.052 0.016 4.837
H 0.992 -1.190 -1.729
H -2.551 -0.290 -2.193
H -3.332 1.141 -2.853
H 2.164 -0.374 2.559
C 1.601 2.043 -1.875
H -2.645 -0.058 -3.939
C 0.072 0.311 -2.966
H 0.948 -1.277 -4.135
H -0.465 1.023 -0.251
H -0.366 2.944 -4.067
H -1.461 -1.234 2.283
H 0.811 2.795 -1.807
C 0.399 0.370 -0.424
C 0.199 0.068 1.936
H 0.385 1.148 1.918
C 1.650 1.221 -0.590

Structure: CC(C)[C@@]1(C)CCC[C@H](O[C@@H](CN)[C@H]2CNc3cocc32)C1

41
C13H24N2OS
N 0.370 -1.165 -0.822
H 1.406 -2.657 0.200
H 3.365 1.294 1.984
H 2.379 0.924 3.390
S -3.353 2.189 0.146
H -4.037 -0.461 -1.294
H 3.312 1.188 -0.144
H 4.655 -0.759 0.915
H -5.712 2.389 0.518
H 2.148 -2.110 -1.291
H -5.165 0.724 0.782
O 1.458 0.984 -0.907
N -1.752 0.486 -1.183
H 4.277 -1.850 -0.415
H 0.545 -1.993 2.063
H -0.275 -0.996 -0.062
C 2.905 0.481 2.545
C 3.913 -1.462 0.538
H 1.052 -0.223 -2.512
C -5.072 1.596 0.137
H 1.026 -1.104 3.498
H 3.702 -0.145 2.947
H -6.259 0.626 -1.402
C 1.382 -1.486 2.542
C -4.123 0.502 -1.801
H -5.512 2.151 -1.892
C 2.709 0.397 -0.585
C 1.932 -0.338 1.698
C 1.622 -1.770 -0.392
H 2.151 -2.232 2.753
C -0.677 0.813 -1.767
H -2.688 2.100 -2.162
C -2.904 1.333 -1.410
H 1.095 0.316 1.441
H 3.207 0.061 -1.506
H -4.131 0.320 -2.875
H 3.859 -2.299 1.235
C 2.552 -0.801 0.357
H -0.592 1.699 -2.404
C -5.361 1.238 -1.313
C 0.592 0.040 -1.549

Structure: CC(C)[C@@]1(C)CN[C@@H](/C=N/[C@H]2CCCS2)OC1

41
C13H24N2OS
H 0.299 1.823 -0.552
H 3.747 0.105 3.493
H -5.149 -0.242 -3.200
H -1.402 -0.890 -1.924
C -0.653 -0.412 0.479
C -2.612 -2.451 -2.825
H -3.119 -3.325 -2.416
H -5.337 -1.853 -2.485
H 2.282 1.009 3.840
C 0.147 1.144 2.031
C 3.080 0.877 3.111
C 1.426 1.402 1.226
H 3.471 -0.088 -0.182
H 2.120 -0.522 1.833
C -1.178 -1.828 0.427
C -3.560 -1.660 -3.712
H -3.027 -0.843 -4.202
S -3.704 -0.525 -1.306
H 4.527 -0.237 1.213
N 0.464 -0.231 -0.416
H 2.724 3.100 0.827
H 0.309 1.262 3.101
C -4.617 -1.090 -2.775
N -1.877 -2.361 -0.490
C 1.051 1.095 -0.232
C 2.558 0.474 1.733
H 3.649 1.806 3.060
H -1.429 0.303 0.174
H -0.933 -2.433 1.297
H 4.166 1.353 0.557
C 3.739 0.371 0.769
C -2.221 -1.557 -1.655
H 1.899 3.184 2.383
H -1.723 -2.791 -3.356
H -0.621 1.865 1.721
H 1.009 3.497 0.896
H 1.154 -0.953 -0.244
H -4.011 -2.282 -4.485
H 1.904 1.206 -0.899
C 1.789 2.878 1.343
O -0.340 -0.175 1.844

Structure: CC(C)[C@@]1(C)CN[C@@H](/C=N\[C@H]2CCCS2)OC1

41
C13H24N2OS
C 1.716 -1.712 -3.072
H 1.361 1.036 -2.411
H 0.139 2.099 4.244
H 3.056 -1.381 -4.728
C -0.746 0.723 1.381
O 0.379 0.881 -0.670
C 1.224 0.281 -1.640
C -0.626 -0.675 -3.019
C 0.633 -1.008 -2.223
H -2.209 0.221 3.968
C -2.170 3.528 4.301
C 0.274 -1.902 -1.028
H -1.410 1.488 0.975
H -0.372 0.837 5.364
C -1.574 1.015 3.576
H 2.062 -3.521 -4.193
N -0.708 0.391 2.601
H 2.775 0.070 -3.779
S -2.702 2.364 3.009
C 2.299 -0.826 -4.172
H -0.394 -0.047 -3.880
H 1.211 -2.247 -0.560
H 0.839 -3.714 -2.945
H 1.096 -0.252 0.879
H -1.117 -1.579 -3.376
H 0.457 -2.844 -4.432
H -0.280 -2.779 -1.360
C -1.580 2.663 5.406
H 2.533 -1.954 -2.382
H -2.386 2.180 5.962
N -0.561 -1.167 -0.084
H -0.808 -1.749 0.706
C 0.136 0.008 0.401
H -3.036 4.100 4.623
C 1.234 -3.023 -3.689
H 2.201 0.063 -1.185
H 1.531 -0.520 -4.884
H -1.329 -0.139 -2.387
C -0.731 1.621 4.700
H -1.424 4.212 3.899
H -0.993 3.259 6.106

Structure: CC(C)[C@@]1(C)CN[C@H](/C=N/[C@H]2CCCS2)OC1